Computed bond dissociation enthalpies (isolated molecules, 298.15 K, ±0.4 kcal/mol):

CCc1cc(C(C)C)ccn1:

bond,radicals formed,bond dissociation enthalpy (kcal/mol)
C-C,[CH3] + [CH2]c1cc(C(C)C)ccn1,79.0
C-C,[CH2]C + CC(C)c1c[c]ncc1,98.7
C-C,CCc1c[c]ccn1 + C[CH]C,100.6
C-C,C[CH]c1ccnc(CC)c1 + [CH3],77.1
C-H,[CH2]Cc1cc(C(C)C)ccn1 + [H],101.8
C-H,C[CH]c1cc(C(C)C)ccn1 + [H],87.6
C-H,CCc1[c]c(C(C)C)ccn1 + [H],112.0
C-H,CCc1cc([C](C)C)ccn1 + [H],86.9
C-H,[CH2]C(C)c1ccnc(CC)c1 + [H],101.7
C-H,CCc1cc(C(C)C)[c]cn1 + [H],112.9
C-H,CCc1cc(C(C)C)c[c]n1 + [H],106.7

C#CCC(C)C#N:

bond,radicals formed,bond dissociation enthalpy (kcal/mol)
C-C,[C]#C + [CH2]C(C)C#N,125.9
C-C,C#C[CH2] + C[CH]C#N,69.9
C-C,C#CC[CH]C#N + [CH3],83.8
C-C,C#CC[CH]C + [C]#N,119.5
C-H,[C]#CCC(C)C#N + [H],133.6
C-H,C#C[CH]C(C)C#N + [H],90.7
C-H,C#CC[C](C)C#N + [H],91.3
C-H,C#CCC([CH2])C#N + [H],103.3

COC(=O)C=CCl:

bond,radicals formed,bond dissociation enthalpy (kcal/mol)
C-O,[CH3] + [O]C(=O)C=CCl,89.0
C-O,C[O] + O=[C]C=CCl,100.1
C-C,CO[C]=O + [CH]=CCl,106.0
C-Cl,[CH]=CC(=O)OC + [Cl],95.9
C-H,[CH2]OC(=O)C=CCl + [H],99.2
C-H,COC(=O)[C]=CCl + [H],114.6
C-H,COC(=O)C=[C]Cl + [H],109.9